Computed conformers (gas phase, atoms numbered as in the SMILES, hydrogens last, from a machine-learned potential, ±0.1 kcal/mol)

O=C(Nc1ccccc1)N[C@@]1(CCO)CC[C@@H]2CCCCC[C@@H]21

{"conformer": "1", "shape": "O1-C2-N3-C4 -178°; C2-N3-C4-C5 124°; O1-C2-N10-C11 -11°; C2-N10-C11-C12 86°; N10-C11-C12-C13 -55°; hydrogen bond O14-H···O1 1.88 Å", "energy_above_the_lowest_kcal_per_mol": 0.00}
{"conformer": "2", "shape": "O1-C2-N3-C4 -178°; C2-N3-C4-C5 -134°; O1-C2-N10-C11 2°; C2-N10-C11-C12 -60°; N10-C11-C12-C13 -51°", "energy_above_the_lowest_kcal_per_mol": 1.15}
{"conformer": "3", "shape": "O1-C2-N3-C4 1°; C2-N3-C4-C5 4°; O1-C2-N10-C11 -8°; C2-N10-C11-C12 45°; N10-C11-C12-C13 55°", "energy_above_the_lowest_kcal_per_mol": 3.09}
{"conformer": "4", "shape": "O1-C2-N3-C4 -3°; C2-N3-C4-C5 24°; O1-C2-N10-C11 -8°; C2-N10-C11-C12 -56°; N10-C11-C12-C13 -44°", "energy_above_the_lowest_kcal_per_mol": 3.63}
{"conformer": "5", "shape": "O1-C2-N3-C4 0°; C2-N3-C4-C5 -171°; O1-C2-N10-C11 -12°; C2-N10-C11-C12 59°; N10-C11-C12-C13 71°", "energy_above_the_lowest_kcal_per_mol": 3.88}

O=C(Nc1ccccc1)N[C@@]1(CCO)CC[C@H]2CCCCC[C@@H]21

{"conformer": "1", "shape": "O1-C2-N3-C4 -10°; C2-N3-C4-C5 -6°; O1-C2-N10-C11 111°; C2-N10-C11-C12 76°; N10-C11-C12-C13 56°; hydrogen bond N3-H···O14 2.01 Å", "energy_above_the_lowest_kcal_per_mol": 0.00}
{"conformer": "2", "shape": "O1-C2-N3-C4 4°; C2-N3-C4-C5 12°; O1-C2-N10-C11 3°; C2-N10-C11-C12 -87°; N10-C11-C12-C13 84°; hydrogen bond O14-H···O1 1.82 Å", "energy_above_the_lowest_kcal_per_mol": 0.27}
{"conformer": "3", "shape": "O1-C2-N3-C4 -1°; C2-N3-C4-C5 14°; O1-C2-N10-C11 -13°; C2-N10-C11-C12 73°; N10-C11-C12-C13 64°", "energy_above_the_lowest_kcal_per_mol": 1.86}
{"conformer": "4", "shape": "O1-C2-N3-C4 -11°; C2-N3-C4-C5 177°; O1-C2-N10-C11 116°; C2-N10-C11-C12 80°; N10-C11-C12-C13 48°; hydrogen bond N3-H···O14 1.88 Å", "energy_above_the_lowest_kcal_per_mol": 2.05}
{"conformer": "5", "shape": "O1-C2-N3-C4 -2°; C2-N3-C4-C5 -170°; O1-C2-N10-C11 -6°; C2-N10-C11-C12 -171°; N10-C11-C12-C13 58°; hydrogen bond N10-H···O14 1.96 Å", "energy_above_the_lowest_kcal_per_mol": 3.02}

O=C(Nc1ccccc1)N[C@@]1(CCO)CC[C@H]2CCCCC[C@H]21

{"conformer": "1", "shape": "O1-C2-N3-C4 3°; C2-N3-C4-C5 7°; O1-C2-N10-C11 -7°; C2-N10-C11-C12 68°; N10-C11-C12-C13 51°", "energy_above_the_lowest_kcal_per_mol": 0.00}
{"conformer": "2", "shape": "O1-C2-N3-C4 -166°; C2-N3-C4-C5 117°; O1-C2-N10-C11 10°; C2-N10-C11-C12 -69°; N10-C11-C12-C13 159°", "energy_above_the_lowest_kcal_per_mol": 0.54}
{"conformer": "3", "shape": "O1-C2-N3-C4 2°; C2-N3-C4-C5 13°; O1-C2-N10-C11 -6°; C2-N10-C11-C12 65°; N10-C11-C12-C13 -125°; hydrogen bond O14-H···O1 1.82 Å", "energy_above_the_lowest_kcal_per_mol": 1.07}
{"conformer": "4", "shape": "O1-C2-N3-C4 -3°; C2-N3-C4-C5 23°; O1-C2-N10-C11 -6°; C2-N10-C11-C12 -56°; N10-C11-C12-C13 -57°", "energy_above_the_lowest_kcal_per_mol": 1.34}
{"conformer": "5", "shape": "O1-C2-N3-C4 2°; C2-N3-C4-C5 -14°; O1-C2-N10-C11 2°; C2-N10-C11-C12 62°; N10-C11-C12-C13 55°", "energy_above_the_lowest_kcal_per_mol": 2.70}

C=C[C@@H]1C[C@@H](C(C)=O)[C@@H](C)S1

{"conformer": "1", "shape": "C1-C2-C3-C4 -126°; C4-C5-C6-C7 -168°", "energy_above_the_lowest_kcal_per_mol": 0.00}
{"conformer": "2", "shape": "C1-C2-C3-C4 113°; C4-C5-C6-C7 -166°", "energy_above_the_lowest_kcal_per_mol": 0.06}
{"conformer": "3", "shape": "C1-C2-C3-C4 -9°; C4-C5-C6-C7 -168°", "energy_above_the_lowest_kcal_per_mol": 0.83}
{"conformer": "4", "shape": "C1-C2-C3-C4 -123°; C4-C5-C6-C7 43°", "energy_above_the_lowest_kcal_per_mol": 1.21}
{"conformer": "5", "shape": "C1-C2-C3-C4 -126°; C4-C5-C6-C7 -97°", "energy_above_the_lowest_kcal_per_mol": 1.56}